## Tautomeric equilibria, computed (gas phase, 298.15 K, ±0.6 kcal/mol)

tautomer A: tautomer B | ΔH (A to B) (kcal/mol) | ΔG (A to B) (kcal/mol) | B at equilibrium (%)
CN(C)C1=C(O)NC1c1ccco1: CN(C)C1C(=O)NC1c1ccco1 | -30.1 | -29.6 | >99
CN(C)C1C(O)=NC1c1ccco1: CN(C)C1C(=O)NC1c1ccco1 | -15.9 | -16.0 | >99
O=CC=CC=CO: O=CC=CCC=O | -1.7 | -2.4 | 98